## Conformers, computed (isolated molecules, atoms numbered as in the SMILES, hydrogens last, from a machine-learned potential, ±0.4 kJ/mol)

### CC(=O)NCC(=O)[C@H](O)B(O)O

conformer	shape	ΔE (kJ/mol)
1	C1-C2-N4-C5 173°; C2-N4-C5-C6 -63°; N4-C5-C6-O7 -32°; C5-C6-C8-O9 -179°; C6-C8-O9-H20 6°; hydrogen bond O9-H···O7 2.01 Å; hydrogen bond O11-H···O9 2.10 Å	0.00
2	C1-C2-N4-C5 -179°; C2-N4-C5-C6 172°; N4-C5-C6-O7 -1°; C5-C6-C8-O9 3°; C6-C8-O9-H20 81°; hydrogen bond O11-H···O7 2.10 Å; hydrogen bond O12-H···O9 2.17 Å	12.49
3	C1-C2-N4-C5 171°; C2-N4-C5-C6 -68°; N4-C5-C6-O7 -26°; C5-C6-C8-O9 179°; C6-C8-O9-H20 9°; hydrogen bond O9-H···O7 2.00 Å; hydrogen bond O11-H···O9 2.10 Å	17.39

### O=C=CCc1ccc([N+](=O)[O-])cc1

conformer	shape	ΔE (kJ/mol)
1	C2-C3-C4-C5 119°; C3-C4-C5-C6 -42°; C7-C8-N9-O10 178°	0.00
2	C2-C3-C4-C5 -118°; C3-C4-C5-C6 -117°; C7-C8-N9-O10 2°	0.37

### COc1cccc(CCC(F)(F)F)c1

conformer	shape	ΔE (kJ/mol)
1	C1-O2-C3-C4 1°; C6-C7-C8-C9 91°; C7-C8-C9-C10 -180°; C8-C9-C10-F11 -60°	0.00
2	C1-O2-C3-C4 -180°; C6-C7-C8-C9 -89°; C7-C8-C9-C10 180°; C8-C9-C10-F11 -60°	0.34
3	C1-O2-C3-C4 180°; C6-C7-C8-C9 -6°; C7-C8-C9-C10 -178°; C8-C9-C10-F11 -180°	4.92
4	C1-O2-C3-C4 179°; C6-C7-C8-C9 -71°; C7-C8-C9-C10 -70°; C8-C9-C10-F11 67°	5.35

### CC#CCSC(=O)CC1CC1

conformer	shape	ΔE (kJ/mol)
1	C3-C4-S5-C6 -180°; C4-S5-C6-O7 1°; S5-C6-C8-C9 111°; C6-C8-C9-C10 -153°	0.00
2	C3-C4-S5-C6 -179°; C4-S5-C6-O7 -1°; S5-C6-C8-C9 -108°; C6-C8-C9-C10 83°	0.00
3	C3-C4-S5-C6 179°; C4-S5-C6-O7 -1°; S5-C6-C8-C9 -113°; C6-C8-C9-C10 82°	0.02
4	C3-C4-S5-C6 174°; C4-S5-C6-O7 -1°; S5-C6-C8-C9 -116°; C6-C8-C9-C10 83°	0.11
5	C3-C4-S5-C6 -180°; C4-S5-C6-O7 2°; S5-C6-C8-C9 89°; C6-C8-C9-C10 148°	1.44

### NC(=O)COB(O)[C@H]1CS1

conformer	shape	ΔE (kJ/mol)
1	H11-N1-C2-O3 2°; N1-C2-C4-O5 1°; C2-C4-O5-B6 -168°; C4-O5-B6-O7 0°; O5-B6-O7-H15 173°	0.00
2	H11-N1-C2-O3 2°; N1-C2-C4-O5 2°; C2-C4-O5-B6 -166°; C4-O5-B6-O7 5°; O5-B6-O7-H15 -179°	10.86
3	H11-N1-C2-O3 -2°; N1-C2-C4-O5 -123°; C2-C4-O5-B6 -78°; C4-O5-B6-O7 24°; O5-B6-O7-H15 15°; hydrogen bond O7-H···O3 1.80 Å	13.14
4	H11-N1-C2-O3 -1°; N1-C2-C4-O5 2°; C2-C4-O5-B6 -177°; C4-O5-B6-O7 -2°; O5-B6-O7-H15 5°	16.55
5	H11-N1-C2-O3 179°; N1-C2-C4-O5 4°; C2-C4-O5-B6 -163°; C4-O5-B6-O7 -178°; O5-B6-O7-H15 0°	18.28

### O=S(=O)(Nc1cncs1)[C@H]1CCC[C@H]2c3[nH]cnc3[C@@H]21

conformer	shape	ΔE (kJ/mol)
1	O1-S2-N4-C5 -179°; S2-N4-C5-C6 120°; O1-S2-C10-C11 -71°	0.00
2	O1-S2-N4-C5 9°; S2-N4-C5-C6 -111°; O1-S2-C10-C11 -67°; S2 on C10 equatorial; C15 on C14 equatorial; C19 on C20 equatorial	4.06
3	O1-S2-N4-C5 178°; S2-N4-C5-C6 -69°; O1-S2-C10-C11 -73°	5.02
4	O1-S2-N4-C5 -28°; S2-N4-C5-C6 -157°; O1-S2-C10-C11 -71°; S2 on C10 equatorial; C15 on C14 equatorial; C19 on C20 equatorial	7.69